Geometry and vibrations of C=C[C@H](O)C(=O)CC(F)(F)F, C6H7F3O2, computed (gas phase, Å, at the energy minimum)

Frequencies (harmonic, cm-1): 39, 64, 87, 98, 128, 216, 297, 299, 344, 358, 425, 434, 519, 535, 552, 598, 629, 674, 731, 831, 893, 934, 962, 970, 1024, 1032, 1088, 1174, 1185, 1226, 1264, 1291, 1312, 1323, 1362, 1383, 1426, 1445, 1467, 1690, 1770, 3007, 3085, 3154, 3161, 3177, 3261, 3720
Zero-point energy: 81.0 kcal/mol
Entropy at 298.15 K (vibrations below 60 cm^-1 counted as 60): 435.0 J/(mol K)
Rotational constants (GHz): 1.836, 0.707, 0.613

18
C=C[C@H](O)C(=O)CC(F)(F)F
H -2.9898 -1.2467 -0.5943
H 1.1103 2.2497 0.8204
C -0.0906 0.5122 0.9560
O -1.4331 -1.4332 1.2704
H -1.5964 -0.7844 1.9681
F 2.1805 -0.2965 -0.9201
H -2.5848 -0.8451 -2.3616
H 0.5407 1.6540 -0.7496
C -2.2648 -0.9458 -1.3353
C 2.2582 0.6773 -0.0027
H 0.4180 -1.4762 0.4019
C -0.9983 -0.7252 -0.9962
F 3.1701 1.5511 -0.4316
O -0.6232 0.9378 1.9554
F 2.7235 0.1241 1.1215
C -0.4887 -0.8593 0.4185
H -0.2640 -0.4531 -1.7443
C 0.9324 1.3594 0.2235